Calculated bond dissociation enthalpies (gas phase, 298.15 K, ±2 kJ/mol):

CCc1cc(C(N)=NO)cc(C(=O)Nc2nnco2)c1C#N

bond,radicals formed,bond dissociation enthalpy (kJ/mol)
C-C,CCc1[c]c(C(=O)Nc2nnco2)cc(C(N)=NO)c1 + [C]#N,546
C-H,CCc1cc(C(N)=NO)cc(C(=O)Nc2nn[c]o2)c1C#N + [H],508
C-N,CCc1cc(C(N)=NO)cc(C([NH])=O)c1C#N + [c]1nnco1,490
C-C,CCc1c[c]cc(C(=O)Nc2nnco2)c1C#N + N[C]=NO,488
C-H,CCc1cc(C(N)=NO)[c]c(C(=O)Nc2nnco2)c1C#N + [H],478
C-H,CCc1[c]c(C(N)=NO)cc(C(=O)Nc2nnco2)c1C#N + [H],474
C-C,[CH2]C + N#Cc1[c]cc(C(N)=NO)cc1C(=O)Nc1nnco1,445
C-H,[CH2]Cc1cc(C(N)=NO)cc(C(=O)Nc2nnco2)c1C#N + [H],429
C-N,CCc1cc([C]=NO)cc(C(=O)Nc2nnco2)c1C#N + [NH2],429
C-C,CCc1cc(C(N)=NO)c[c]c1C#N + O=[C]Nc1nnco1,423
N-H,CCc1cc(C(N)=NO)cc(C(=O)[N]c2nnco2)c1C#N + [H],400
N-H,CCc1cc(C([NH])=NO)cc(C(=O)Nc2nnco2)c1C#N + [H],391
C-H,C[CH]c1cc(C(N)=NO)cc(C(=O)Nc2nnco2)c1C#N + [H],371
O-H,CCc1cc(C(N)=N[O])cc(C(=O)Nc2nnco2)c1C#N + [H],369
C-N,CCc1cc(C(N)=NO)cc([C]=O)c1C#N + [NH]c1nnco1,334
C-C,[CH3] + [CH2]c1cc(C(N)=NO)cc(C(=O)Nc2nnco2)c1C#N,330
N-O,CCc1cc(C(=[N])N)cc(C(=O)Nc2nnco2)c1C#N + [OH],283

C=C(NC(C)=O)C1CC1

bond,radicals formed,bond dissociation enthalpy (kJ/mol)
C-H,[CH]=C(NC(C)=O)C1CC1 + [H],472
C-H,C=C(NC(C)=O)C1[CH]C1 + [H],453
C-C,C=[C]NC(C)=O + [CH]1CC1,452
C-N,C=[C]C1CC1 + CC([NH])=O,442
C-H,[CH2]C(=O)NC(=C)C1CC1 + [H],414
C-H,C=C(NC(C)=O)[C]1CC1 + [H],408
N-H,C=C([N]C(C)=O)C1CC1 + [H],389
C-C,C=C(N[C]=O)C1CC1 + [CH3],365
C-N,C=C([NH])C1CC1 + C[C]=O,337

C#CCC(=C=O)c1ccccc1

bond,radicals formed,bond dissociation enthalpy (kJ/mol)
C-H,[C]#CCC(=C=O)c1ccccc1 + [H],557
C-H,C#CCC(=C=O)c1cc[c]cc1 + [H],474
C-C,[C]#C + [CH2]C(=C=O)c1ccccc1,473
C-H,C#CCC(=C=O)c1[c]cccc1 + [H],472
C-H,C#CCC(=C=O)c1c[c]ccc1 + [H],471
C-C,C#CC[C]=C=O + [c]1ccccc1,447
C-H,C#C[CH]C(=C=O)c1ccccc1 + [H],340
C-C,C#C[CH2] + O=C=[C]c1ccccc1,299

COC(=O)c1nc(O)cs1

bond,radicals formed,bond dissociation enthalpy (kJ/mol)
C-H,COC(=O)c1nc(O)[c]s1 + [H],503
C-O,COC(=O)c1n[c]cs1 + [OH],485
C-C,CO[C]=O + Oc1cs[c]n1,440
C-O,C[O] + O=[C]c1nc(O)cs1,418
C-H,[CH2]OC(=O)c1nc(O)cs1 + [H],416
C-O,[CH3] + [O]C(=O)c1nc(O)cs1,374
O-H,COC(=O)c1nc([O])cs1 + [H],364

O=C=NCC1CCC1

bond,radicals formed,bond dissociation enthalpy (kJ/mol)
C-H,O=C=NCC1[CH]CC1 + [H],421
C-H,O=C=NC[C]1CCC1 + [H],420
C-H,O=C=NCC1C[CH]C1 + [H],419
C-H,O=C=N[CH]C1CCC1 + [H],384
C-N,[N]=C=O + [CH2]C1CCC1,382
C-C,[CH2]N=C=O + [CH]1CCC1,356

O=C1C=CC(=O)C([N+](=O)[O-])=C1

bond,radicals formed,bond dissociation enthalpy (kJ/mol)
C-H,O=C1[C]=C([N+](=O)[O-])C(=O)C=C1 + [H],483
C-H,O=C1[C]=CC(=O)C([N+](=O)[O-])=C1 + [H],476
C-H,O=C1C=[C]C(=O)C([N+](=O)[O-])=C1 + [H],476
C-N,O=C1[C]=CC(=O)C=C1 + O=[N+][O-],267

C#CCCC(=NCP(C)C)OC

bond,radicals formed,bond dissociation enthalpy (kJ/mol)
C-H,[C]#CCCC(=NCP(C)C)OC + [H],557
C-C,[C]#C + [CH2]CC(=NCP(C)C)OC,524
C-H,C#CCCC(=NCP(C)C)O[CH2] + [H],412
C-H,C#CCCC(=NCP([CH2])C)OC + [H],411
C-O,C#CCC[C]=NCP(C)C + C[O],401
C-C,C#CC[CH2] + CO[C]=NCP(C)C,395
C-H,C#CC[CH]C(=NCP(C)C)OC + [H],385
C-H,C#C[CH]CC(=NCP(C)C)OC + [H],377
C-H,C#CCCC(=N[CH]P(C)C)OC + [H],368
C-N,C#CCCC(=[N])OC + [CH2]P(C)C,314
C-P,C#CCCC(=NC[P]C)OC + [CH3],314
C-C,C#C[CH2] + [CH2]C(=NCP(C)C)OC,300
C-O,C#CCCC([O])=NCP(C)C + [CH3],279
C-P,C#CCCC(=N[CH2])OC + C[P]C,261